## Bond dissociation enthalpies of O=C(O)c1nc(C(F)(F)F)c[nH]1 (calculated, gas phase, 298.15 K, ±0.5 kcal/mol)

bond: radicals formed | bond dissociation enthalpy (kcal/mol)
C-O: O=[C]c1nc(C(F)(F)F)c[nH]1 + [OH] | 112.5
C-C: O=[C]O + FC(F)(F)c1c[nH][c]n1 | 112.4
C-C: O=C(O)c1n[c]c[nH]1 + F[C](F)F | 114.6
C-F: O=C(O)c1nc([C](F)F)c[nH]1 + [F] | 121.5
O-H: [O]C(=O)c1nc(C(F)(F)F)c[nH]1 + [H] | 114.2
C-H: O=C(O)c1nc(C(F)(F)F)[c][nH]1 + [H] | 122.6
N-H: O=C(O)C1=NC(C(F)(F)F)=C[N]1 + [H] | 107.5